## Geometry and vibrations, computed (gas phase, Å, at the energy minimum)

### COC(=O)C[C@H]1N[C@](C[C@@H](N)C(C)(C)C)(C(=O)O)CC[C@H]1/C=N/O, C16H29N3O5

Frequencies (harmonic, cm-1): 25, 32, 38, 57, 67, 75, 82, 91, 99, 126, 128, 147, 154, 159, 179, 203, 214, 222, 235, 252, 262, 271, 283, 288, 301, 309, 339, 343, 359, 363, 378, 389, 391, 398, 432, 447, 469, 501, 520, 535, 553, 570, 588, 605, 628, 705, 742, 762, 774, 788, 810, 821, 864, 887, 895, 910, 925, 939, 950, 953, 956, 960, 960, 974, 988, 998, 1009, 1032, 1038, 1042, 1061, 1071, 1106, 1121, 1128, 1150, 1168, 1179, 1185, 1204, 1206, 1215, 1228, 1239, 1244, 1250, 1262, 1280, 1284, 1300, 1312, 1321, 1340, 1357, 1359, 1368, 1377, 1384, 1394, 1398, 1404, 1413, 1425, 1428, 1438, 1451, 1460, 1465, 1480, 1482, 1487, 1495, 1498, 1499, 1500, 1508, 1511, 1517, 1520, 1530, 1664, 1702, 1780, 1813, 2963, 3019, 3022, 3028, 3030, 3032, 3034, 3038, 3039, 3060, 3068, 3082, 3095, 3098, 3100, 3103, 3106, 3110, 3114, 3115, 3118, 3120, 3152, 3184, 3490, 3499, 3576, 3589, 3843
Zero-point energy: 12.496 eV
Entropy at 298.15 K (vibrations below 60 cm^-1 counted as 60): 714.5 J/(mol K)
Rotational constants (GHz): 0.270, 0.170, 0.143

53
COC(=O)C[C@H]1N[C@](C[C@@H](N)C(C)(C)C)(C(=O)O)CC[C@H]1/C=N/O C16H29N3O5
H -2.474 0.870 -0.254
C 3.563 -0.357 0.347
H 2.050 1.677 1.042
H -4.401 0.185 -3.226
N -0.345 -1.339 -1.643
H -3.881 0.950 -1.733
H 1.945 1.816 3.420
H -4.193 -2.166 -2.171
H 6.090 -2.145 -0.503
H 2.547 -1.150 2.031
H -1.802 -0.634 0.370
C 2.866 -0.172 1.670
C -2.617 -0.709 -2.401
H 0.339 -0.670 1.150
H 4.639 -1.898 -1.514
H 1.500 1.154 -0.967
H -1.711 -2.251 -3.651
H 0.453 3.151 2.092
H -1.566 0.863 2.259
N 0.671 0.177 0.701
H -3.003 1.264 -3.229
C -2.244 -1.307 -3.760
C -1.590 0.234 -0.261
H -3.145 -1.504 -4.340
C -1.055 1.661 1.712
H 0.363 0.528 4.849
C -3.366 -1.761 -1.586
H -0.953 0.606 -2.274
O -0.734 3.155 -0.683
H 0.467 -1.032 -1.121
H 3.602 0.198 2.386
H -0.026 -1.557 -2.577
C 0.017 2.286 2.596
C 5.293 -1.459 -0.765
O 3.281 0.203 -0.686
C -1.324 -0.247 -1.687
C 0.641 0.228 3.839
H -1.621 -0.617 -4.334
O 4.569 -1.231 0.451
O 1.049 1.972 -1.248
N 0.485 -0.984 3.482
C -3.524 0.495 -2.656
H -1.797 2.410 1.440
H -0.428 2.649 3.524
C 1.691 0.782 1.559
H -2.700 -2.580 -1.315
O -0.032 -1.749 4.539
H -0.103 -2.624 4.153
C -0.478 1.045 0.431
C 1.143 1.281 2.899
H 5.695 -0.525 -1.145
H -3.786 -1.338 -0.673
C -0.063 2.166 -0.536

### COC(=O)C[C@H]1N[C@](C[C@@H](N)C(C)(C)C)(C(=O)O)CC[C@H]1/C=N\O, C16H29N3O5

Frequencies (harmonic, cm-1): 16, 29, 32, 42, 48, 53, 69, 78, 84, 114, 139, 153, 160, 163, 182, 202, 208, 214, 239, 251, 266, 274, 278, 288, 303, 311, 331, 351, 355, 360, 378, 388, 402, 420, 447, 464, 481, 504, 510, 545, 574, 586, 598, 629, 652, 666, 684, 732, 742, 760, 800, 826, 859, 884, 892, 897, 906, 916, 930, 949, 953, 958, 960, 964, 977, 1000, 1010, 1035, 1041, 1044, 1064, 1075, 1108, 1118, 1142, 1157, 1162, 1173, 1185, 1200, 1214, 1225, 1232, 1245, 1252, 1255, 1263, 1272, 1289, 1300, 1321, 1330, 1338, 1348, 1353, 1373, 1377, 1384, 1393, 1396, 1402, 1404, 1413, 1423, 1425, 1434, 1455, 1475, 1481, 1487, 1491, 1495, 1497, 1500, 1501, 1508, 1510, 1519, 1526, 1530, 1667, 1705, 1779, 1796, 2958, 2961, 3020, 3025, 3032, 3034, 3048, 3051, 3060, 3066, 3085, 3092, 3097, 3097, 3100, 3104, 3113, 3114, 3118, 3120, 3123, 3149, 3182, 3186, 3496, 3500, 3583, 3759, 3844
Zero-point energy: 12.500 eV
Entropy at 298.15 K (vibrations below 60 cm^-1 counted as 60): 720.3 J/(mol K)
Rotational constants (GHz): 0.302, 0.161, 0.131

53
COC(=O)C[C@H]1N[C@](C[C@@H](N)C(C)(C)C)(C(=O)O)CC[C@H]1/C=N\O C16H29N3O5
C 1.459 0.162 3.927
H 0.214 -0.749 1.833
C 1.277 -0.662 1.566
H 1.335 -1.490 -0.298
H 3.719 0.527 2.434
C 0.078 1.390 -3.534
H 1.085 3.244 -0.049
H 4.080 -0.713 3.630
H 0.400 -0.049 4.089
H 2.372 -2.947 2.771
C -0.690 1.762 1.178
H 1.551 1.206 3.627
H 1.810 1.450 1.594
C -1.371 0.684 -1.607
H 2.330 -2.313 4.412
H -0.601 -0.542 -0.220
O -1.683 0.890 1.444
O -2.204 -1.866 -0.474
C -1.891 -0.482 -2.436
H 0.030 3.770 -2.269
O -0.580 2.807 1.767
H -4.551 -3.936 -2.379
O -3.345 -2.323 -2.346
C 3.539 -0.514 2.704
H 1.619 2.129 -1.301
H 3.947 -1.149 1.919
C -0.923 1.841 -2.512
H -3.106 -4.129 -1.347
H 0.825 -2.488 3.508
H 1.107 1.227 -3.242
H -2.197 1.284 2.161
H -1.070 -0.908 -3.018
H 2.322 0.569 0.164
H 1.972 0.047 4.882
H -1.802 2.208 -3.040
H -1.156 3.384 -1.037
H -2.201 1.066 -0.993
C 1.505 0.688 0.878
H -2.635 -0.139 -3.152
C 1.882 -2.224 3.422
O -1.478 1.348 -5.127
C -3.898 -3.454 -1.662
C 0.295 1.256 0.111
N -0.257 0.237 -0.772
C 0.754 2.453 -0.720
C -2.478 -1.603 -1.622
H 1.266 -2.601 0.884
H -1.459 1.173 -6.070
C -0.347 2.962 -1.640
C 2.052 -0.798 2.896
N 1.682 -1.716 0.626
N -0.128 1.159 -4.772
H -4.457 -3.130 -0.788

### COC(=O)C[C@H]1NC[C@H]2CSCO[C@]21OC, C10H17NO4S

Frequencies (harmonic, cm-1): 20, 43, 55, 104, 110, 150, 153, 166, 177, 189, 196, 205, 278, 288, 307, 332, 342, 388, 446, 468, 512, 543, 587, 603, 660, 676, 699, 745, 751, 777, 808, 855, 885, 914, 947, 1001, 1010, 1020, 1036, 1047, 1068, 1074, 1099, 1109, 1153, 1168, 1185, 1186, 1195, 1208, 1219, 1229, 1240, 1254, 1267, 1284, 1292, 1318, 1326, 1346, 1358, 1382, 1407, 1415, 1456, 1461, 1468, 1473, 1480, 1482, 1497, 1505, 1509, 1515, 1522, 1789, 3024, 3034, 3048, 3055, 3059, 3063, 3065, 3080, 3094, 3108, 3114, 3142, 3142, 3146, 3148, 3179, 3552
Zero-point energy: 7.531 eV
Entropy at 298.15 K (vibrations below 60 cm^-1 counted as 60): 533.4 J/(mol K)
Rotational constants (GHz): 0.937, 0.269, 0.257

33
COC(=O)C[C@H]1NC[C@H]2CSCO[C@]21OC C10H17NO4S
H 1.439 -2.051 0.726
H -0.163 0.547 -1.573
H -2.061 -3.439 0.036
H 1.685 -2.770 -0.868
H -2.665 -1.540 1.682
H 3.620 4.464 0.508
O 2.232 3.013 0.351
O -0.874 -0.565 1.363
O -2.152 -0.615 -0.574
H -0.505 -4.268 0.090
H 1.104 0.984 1.155
C -1.656 -1.484 2.094
C 0.213 0.161 -0.626
H -1.691 -1.121 3.117
C -0.868 -0.780 -0.036
C 1.476 2.289 -0.487
H -2.155 1.428 -0.968
H -2.730 0.964 0.651
C 0.589 1.331 0.264
H 3.738 3.502 -0.992
H -0.289 1.890 0.595
C -2.710 0.678 -0.401
C 3.064 3.985 -0.289
O 1.495 2.430 -1.685
S -0.930 -3.131 2.121
N 1.406 -0.677 -0.871
C 1.131 -2.010 -0.320
H 2.455 4.711 -0.823
C -1.015 -3.335 0.326
H 1.558 -0.748 -1.866
H -3.725 0.626 -0.782
C -0.378 -2.179 -0.429
H -0.636 -2.289 -1.486

### COC(=O)C[C@H]1NC[C@H]2CSCO[C@@]21OC, C10H17NO4S

Frequencies (harmonic, cm-1): 35, 48, 71, 101, 125, 133, 142, 164, 176, 189, 201, 239, 258, 296, 313, 337, 350, 365, 431, 482, 495, 500, 591, 622, 645, 674, 715, 729, 755, 772, 810, 872, 877, 923, 944, 996, 1006, 1014, 1052, 1070, 1073, 1090, 1097, 1118, 1152, 1166, 1176, 1185, 1189, 1207, 1220, 1229, 1233, 1262, 1280, 1285, 1300, 1312, 1342, 1350, 1364, 1368, 1414, 1430, 1470, 1475, 1477, 1479, 1485, 1486, 1497, 1507, 1510, 1519, 1529, 1794, 3044, 3052, 3054, 3063, 3065, 3068, 3068, 3070, 3100, 3114, 3128, 3145, 3146, 3148, 3152, 3181, 3529
Zero-point energy: 7.545 eV
Entropy at 298.15 K (vibrations below 60 cm^-1 counted as 60): 531.0 J/(mol K)
Rotational constants (GHz): 0.729, 0.376, 0.322

33
COC(=O)C[C@H]1NC[C@H]2CSCO[C@@]21OC C10H17NO4S
C -0.006 -0.519 -0.402
H 0.108 2.361 -0.871
H -0.126 2.951 3.744
O 1.046 2.605 1.482
O 0.475 -0.781 0.888
H 2.104 0.785 0.103
C -0.028 -2.909 -1.216
H 1.955 1.544 -1.490
H -1.309 1.672 4.142
N -1.683 0.451 -1.739
C -0.065 2.210 1.232
C -1.064 0.590 -0.413
H -0.635 -3.728 -1.597
C 2.078 0.596 -0.968
H 0.350 1.246 3.636
H 2.224 -1.699 0.288
O 1.040 -0.312 -1.326
H -1.167 1.034 -2.384
H 0.796 -2.725 -1.903
H -1.517 2.654 -0.246
O -0.965 1.885 2.169
H -1.597 -1.886 -0.225
H 3.018 0.145 -1.282
C -0.844 -1.659 -0.981
C 1.353 -1.898 0.911
H -2.488 -1.412 -2.388
S 0.603 -3.462 0.398
H -0.894 -1.030 -3.054
C -1.520 -0.967 -2.164
H 1.660 -2.030 1.944
H -1.795 0.320 0.352
C -0.472 1.947 3.512
C -0.632 2.023 -0.152

### COC(=O)C[C@H]1NC[C@@H]2CSCO[C@@]21OC, C10H17NO4S

Frequencies (harmonic, cm-1): 30, 46, 61, 99, 112, 135, 146, 158, 164, 194, 197, 207, 270, 286, 306, 310, 343, 406, 452, 472, 500, 528, 625, 639, 648, 692, 698, 749, 764, 804, 835, 855, 871, 897, 934, 976, 993, 1019, 1045, 1061, 1070, 1075, 1095, 1110, 1155, 1179, 1183, 1186, 1187, 1190, 1220, 1228, 1243, 1262, 1285, 1297, 1298, 1315, 1335, 1341, 1354, 1376, 1388, 1407, 1468, 1469, 1476, 1478, 1479, 1484, 1496, 1501, 1509, 1515, 1522, 1804, 3031, 3040, 3049, 3054, 3064, 3064, 3071, 3100, 3106, 3109, 3110, 3136, 3141, 3147, 3152, 3176, 3546
Zero-point energy: 7.539 eV
Entropy at 298.15 K (vibrations below 60 cm^-1 counted as 60): 534.8 J/(mol K)
Rotational constants (GHz): 0.988, 0.283, 0.258

33
COC(=O)C[C@H]1NC[C@@H]2CSCO[C@@]21OC C10H17NO4S
H 1.687 2.428 -2.118
C 0.154 -0.474 0.249
H 0.011 -1.743 -1.307
C 0.367 0.824 -0.545
H -0.021 0.356 2.238
H 2.769 1.860 0.118
O 0.691 1.971 0.186
O 1.392 0.492 -1.466
C 1.952 1.913 0.838
H -0.831 -4.153 2.361
H 1.104 -0.961 0.461
H -2.542 -0.498 -1.075
H -1.485 -0.667 -2.478
C -1.012 1.932 -2.430
C -0.613 -0.243 1.546
H -0.792 2.962 -2.148
H -0.572 -3.461 3.970
H 0.819 -4.089 3.042
H -1.612 1.533 -0.444
C -1.514 -0.401 -1.422
C -0.964 -1.547 2.209
C -0.140 -3.588 2.981
H 2.460 1.121 -3.054
O 0.126 -2.314 2.385
H 2.036 2.827 1.419
C 1.565 1.418 -2.515
O -2.066 -1.871 2.565
S 0.189 1.405 -3.674
H -1.549 0.281 1.366
H 2.020 1.053 1.506
N -0.632 -1.312 -0.658
C -1.003 1.035 -1.201
H -1.992 1.914 -2.905

### COC(=O)CC[C@H]1CC[C@H]2CCC[C@H](O)N[C@]2(Cl)O1, C13H22ClNO4

Frequencies (harmonic, cm-1): 18, 47, 77, 92, 116, 120, 128, 158, 174, 185, 191, 227, 234, 240, 275, 292, 301, 315, 357, 374, 414, 419, 443, 464, 488, 490, 519, 545, 562, 602, 610, 631, 691, 721, 760, 806, 814, 830, 856, 877, 882, 922, 941, 946, 969, 993, 1010, 1036, 1043, 1065, 1074, 1096, 1111, 1119, 1130, 1146, 1149, 1168, 1186, 1192, 1200, 1216, 1222, 1244, 1261, 1270, 1283, 1295, 1307, 1310, 1332, 1338, 1361, 1367, 1376, 1388, 1394, 1400, 1413, 1419, 1423, 1438, 1450, 1475, 1477, 1479, 1481, 1490, 1492, 1498, 1499, 1504, 1509, 1531, 1775, 2984, 3025, 3030, 3035, 3047, 3048, 3053, 3056, 3057, 3064, 3073, 3074, 3084, 3096, 3097, 3105, 3112, 3147, 3155, 3182, 3559, 3733
Zero-point energy: 9.632 eV
Entropy at 298.15 K (vibrations below 60 cm^-1 counted as 60): 573.0 J/(mol K)
Rotational constants (GHz): 0.487, 0.291, 0.234

41
COC(=O)CC[C@H]1CC[C@H]2CCC[C@H](O)N[C@]2(Cl)O1 C13H22ClNO4
H 0.964 -3.019 1.006
H 0.955 -1.713 3.142
C -2.120 0.943 -1.070
C 1.248 -0.792 2.637
H 0.713 -3.151 -1.303
H 1.618 3.012 0.502
O 1.905 2.016 2.302
C -1.009 0.113 -3.262
H -3.020 1.480 -0.758
C -2.187 0.802 -2.584
H 2.328 -0.679 2.738
H -0.529 0.171 3.419
H -1.250 0.006 -4.321
H 0.960 0.567 4.291
C -0.044 -1.132 -1.287
H -2.299 1.804 -3.001
H -3.104 0.251 -2.798
H -1.503 -1.922 -2.670
C 2.072 3.177 1.476
C 1.423 -2.170 0.500
O -0.973 1.704 -0.740
C -0.641 -1.252 -2.685
H 1.916 -1.906 -1.605
Cl -1.729 -2.872 0.025
H -0.131 0.760 -3.206
O -0.304 2.273 2.053
H 1.362 -0.034 0.648
C 1.050 -2.163 -0.993
H -0.974 1.883 0.209
C 0.631 1.651 2.500
H 2.503 -2.243 0.638
N -2.229 -0.345 -0.400
H 3.143 3.316 1.385
C -1.076 -1.139 -0.172
O -0.501 -0.798 1.056
C 0.924 -0.900 1.161
H 0.108 -1.713 -3.334
C 0.529 0.386 3.306
H 0.406 -0.140 -1.216
H 1.609 4.041 1.945
H -2.743 -0.274 0.466